**Electron affinities of radicals (calculated, isolated molecules, 298.15 K, from a machine-learned potential, ±0.5 kcal/mol)**

| radical | anion | electron affinity (kcal/mol) |
| --- | --- | --- |
| O=S1(=O)[CH]CC=C1O | O=S1(=O)[CH-]CC=C1O | 46.1 |
| [O]C1=CCCS1(=O)=O | O=S1(=O)CCC=C1[O-] | 67.6 |
| COC(C#N)([CH]C#N)OC | COC(C#N)([CH-]C#N)OC | 57.5 |
| [NH]CCN=CCBr | [NH-]CCN=CCBr | 26.9 |
| COC(=O)[C]1COC(S(C)(=O)=O)C1 | COC(=O)[C-]1COC(S(C)(=O)=O)C1 | 47.3 |
| COC(=O)C1CO[C](S(C)(=O)=O)C1 | COC(=O)C1CO[C-](S(C)(=O)=O)C1 | 41.4 |
| [CH2]S(=O)(=O)C1CC(C(=O)OC)CO1 | [CH2-]S(=O)(=O)C1CC(C(=O)OC)CO1 | 56.1 |
| [CH2]C(=O)c1ccc([N+](=O)[O-])s1 | [CH2-]C(=O)c1ccc([N+](=O)[O-])s1 | 64.4 |
| NC(C(=O)[N]CC(F)(F)F)[N+](=O)[O-] | NC(C(=O)[N-]CC(F)(F)F)[N+](=O)[O-] | 90.9 |
| CC#C[CH]C#N | CC#C[CH-]C#N | 41.6 |